## Isomers of C5H12N2S (computed, gas phase, 298.15 K, machine-learned potential, ±0.4 kcal/mol)

| isomer | enthalpy above the lowest of these (kcal/mol) |
| --- | --- |
| CN(C)C(=S)CCN | 0.0 |
| NN1CCC(S)CC1 | 12.8 |
| CN(C)C/C=N/CS | 18.8 |
| CS[C@@H]1N[C@H]1N(C)C | 28.7 |
| CS[N@@]1C[C@@H]1N(C)C | 39.1 |